Isomers, calculated (isolated molecules, 298.15 K, from a machine-learned potential, ±0.3 kcal/mol)

C7H9F3O:

{"isomer": "C/C=C(\\OC(F)(F)F)C1CC1", "enthalpy_above_the_lowest_of_these_kcal_per_mol": 0.0}
{"isomer": "C/C=C(/OC(F)(F)F)C1CC1", "enthalpy_above_the_lowest_of_these_kcal_per_mol": 1.4}

C5H8O3:

{"isomer": "C[C@H]1C[C@H](O)OC1=O", "enthalpy_above_the_lowest_of_these_kcal_per_mol": 0.0}
{"isomer": "CC(=O)OC/C=C\\O", "enthalpy_above_the_lowest_of_these_kcal_per_mol": 16.6}
{"isomer": "CO[C@H]1COC(=O)C1", "enthalpy_above_the_lowest_of_these_kcal_per_mol": 20.6}
{"isomer": "C[C@H](O)C(=O)CC=O", "enthalpy_above_the_lowest_of_these_kcal_per_mol": 23.1}
{"isomer": "O=C1OC[C@H]1CCO", "enthalpy_above_the_lowest_of_these_kcal_per_mol": 25.2}
{"isomer": "O=CCC(=O)CCO", "enthalpy_above_the_lowest_of_these_kcal_per_mol": 25.5}
{"isomer": "CC(=O)C[C@H]1O[C@H]1O", "enthalpy_above_the_lowest_of_these_kcal_per_mol": 37.9}
{"isomer": "CO/C=C/C(=O)CO", "enthalpy_above_the_lowest_of_these_kcal_per_mol": 38.1}
{"isomer": "COC(=O)C[C@H]1CO1", "enthalpy_above_the_lowest_of_these_kcal_per_mol": 38.4}
{"isomer": "O=C(CO)C[C@H]1CO1", "enthalpy_above_the_lowest_of_these_kcal_per_mol": 47.4}
{"isomer": "O=CC[C@H](O)[C@H]1CO1", "enthalpy_above_the_lowest_of_these_kcal_per_mol": 49.9}
{"isomer": "COCC(=O)[C@H]1CO1", "enthalpy_above_the_lowest_of_these_kcal_per_mol": 62.7}